## Reaction enthalpies from bond strengths (computed, isolated molecules, 298.15 K, bond dissociation enthalpies in kcal/mol, ±0.5 kcal/mol)

CCCC(=O)CC(C)(C)C + bromine, BrBr → hydrogen bromide, Br + CC(C)(C)CC(=O)CCCBr
Broken: H-C in CCCC(=O)CC(C)(C)C 101.6, Br-Br in bromine, BrBr 46.0
Formed: H-Br in hydrogen bromide, Br 87.2, C-Br in CC(C)(C)CC(=O)CCCBr 72.5
ΔH = 147.6 - 159.7 = -12.1 kcal/mol

CC(=O)CN(C)C(=O)CCO + water, O → hydrogen peroxide, OO + CCC(=O)N(C)CC(C)=O
Broken: O-C in CC(=O)CN(C)C(=O)CCO 97.6, O-H in water, O 118.6
Formed: O-O in hydrogen peroxide, OO 50.1, C-H in CCC(=O)N(C)CC(C)=O 101.8
ΔH = 216.2 - 151.9 = 64.3 kcal/mol

CS(=O)(=O)CNC(=O)CO + water, O → hydrogen peroxide, OO + CC(=O)NCS(C)(=O)=O
Broken: O-C in CS(=O)(=O)CNC(=O)CO 90.9, O-H in water, O 118.6
Formed: O-O in hydrogen peroxide, OO 50.1, C-H in CC(=O)NCS(C)(=O)=O 98.5
ΔH = 209.5 - 148.6 = 60.9 kcal/mol

N#CCCCC(Br)C1CCC1 + ammonia, N → NCCC(Br)C1CCC1 + acetonitrile, CC#N
Broken: C-C in N#CCCCC(Br)C1CCC1 84.0, N-H in ammonia, N 107.2
Formed: C-N in NCCC(Br)C1CCC1 86.4, C-H in acetonitrile, CC#N 96.3
ΔH = 191.2 - 182.7 = 8.5 kcal/mol